# Interaction energies of C=C(C)C1C=C1 and ethane, CC, C···C (computed, gas phase, molecules kept rigid in the shapes that they have in contact, zero with the same shapes far apart, from a machine-learned potential, ±0.4 kJ/mol)

{"distance_angstrom": 3.21, "energy_kj_per_mol": -5}
{"distance_angstrom": 3.41, "energy_kj_per_mol": -9}
{"distance_angstrom": 3.61, "energy_kj_per_mol": -10}
{"distance_angstrom": 3.81, "energy_kj_per_mol": -10}
{"distance_angstrom": 4.01, "energy_kj_per_mol": -8}
{"distance_angstrom": 4.31, "energy_kj_per_mol": -6}
{"distance_angstrom": 4.61, "energy_kj_per_mol": -5}
{"distance_angstrom": 5.11, "energy_kj_per_mol": -3}
{"distance_angstrom": 5.61, "energy_kj_per_mol": -2}
{"distance_angstrom": 6.61, "energy_kj_per_mol": -1}
{"distance_angstrom": 7.61, "energy_kj_per_mol": 0}
{"distance_angstrom": 9.61, "energy_kj_per_mol": 0}